Bond lengths and angles, calculated (isolated molecules, atoms numbered as in the SMILES, hydrogens last):

CC(C)CC[C@H](Br)[N+](=O)[O-]

bond	length (Å)
C1-C2	1.523
C2-C3	1.524
C2-C4	1.528
C4-C5	1.526
C5-C6	1.508
C6-Br7	1.929
C6-N8	1.508
N8=O9	1.220
N8-O10	1.217

angle	value (degrees)
C1-C2-C3	110.3
C1-C2-C4	109.8
C3-C2-C4	111.9
C2-C4-C5	113.3
C4-C5-C6	111.6
C5-C6-Br7	112.1
C5-C6-N8	110.3
Br7-C6-N8	107.5
C6-N8-O9	116.3
C6-N8-O10	117.6
O9-N8-O10	126.1

C=C[C@H]1CCC[C@@H](C2CC2)N1

bond	length (Å)
C1=C2	1.332
C2-C3	1.495
C3-C4	1.527
C4-C5	1.524
C5-C6	1.524
C6-C7	1.522
C7-C8	1.501
C8-C9	1.499
C9-C10	1.506
C7-N11	1.460
N11-C3	1.462
C10-C8	1.503

angle	value (degrees)
C1-C2-C3	124.1
C2-C3-C4	111.3
C2-C3-N11	109.1
C4-C3-N11	108.5
C3-C4-C5	110.8
C4-C5-C6	110.6
C5-C6-C7	110.7
C6-C7-C8	112.3
C6-C7-N11	108.8
C8-C7-N11	109.2
C7-C8-C9	119.3
C7-C8-C10	119.1
C9-C8-C10	60.2
C8-C9-C10	60.0

Clc1cccc(CO[C@H]2CS[C@H]3CC[C@@H]3C2)c1Cl

bond	length (Å)
Cl1-C2	1.722
C2:C3	1.390
C3:C4	1.386
C4:C5	1.390
C5:C6	1.390
C6-C7	1.502
C7-O8	1.405
O8-C9	1.417
C9-C10	1.538
C10-S11	1.818
S11-C12	1.795
C12-C13	1.536
C13-C14	1.559
C14-C15	1.544
C15-C16	1.509
C6:C17	1.397
C17-Cl18	1.726
C17:C2	1.393
C16-C9	1.533
C15-C12	1.525

angle	value (degrees)
Cl1-C2-C3	119.1
Cl1-C2-C17	120.9
C3-C2-C17	120.1
C2-C3-C4	119.5
C3-C4-C5	120.5
C4-C5-C6	120.6
C5-C6-C7	121.6
C5-C6-C17	118.8
C7-C6-C17	119.6
C6-C7-O8	109.3
C7-O8-C9	114.2
O8-C9-C10	113.3
O8-C9-C16	105.6
C10-C9-C16	113.6

Clc1cccc(CO[C@H]2CS[C@@H]3CC[C@@H]3C2)c1Cl

bond	length (Å)
Cl1-C2	1.722
C2:C3	1.390
C3:C4	1.386
C4:C5	1.390
C5:C6	1.390
C6-C7	1.503
C7-O8	1.407
O8-C9	1.423
C9-C10	1.521
C10-S11	1.803
S11-C12	1.808
C12-C13	1.547
C13-C14	1.545
C14-C15	1.545
C15-C16	1.518
C6:C17	1.397
C17-Cl18	1.726
C17:C2	1.393
C16-C9	1.516
C15-C12	1.550

angle	value (degrees)
Cl1-C2-C3	119.0
Cl1-C2-C17	120.9
C3-C2-C17	120.1
C2-C3-C4	119.5
C3-C4-C5	120.5
C4-C5-C6	120.6
C5-C6-C7	121.5
C5-C6-C17	118.8
C7-C6-C17	119.6
C6-C7-O8	109.5
C7-O8-C9	113.0
O8-C9-C10	110.9
O8-C9-C16	106.0
C10-C9-C16	110.9

FC(F)c1ncccn1

bond	length (Å)
F1-C2	1.353
C2-F3	1.354
C2-C4	1.509
C4:N5	1.331
N5:C6	1.331
C6:C7	1.389
C7:C8	1.384
C8:N9	1.337
N9:C4	1.330

angle	value (degrees)
F1-C2-F3	107.4
F1-C2-C4	110.0
F3-C2-C4	110.0
C2-C4-N5	116.8
C2-C4-N9	115.5
N5-C4-N9	127.7
C4-N5-C6	115.6
N5-C6-C7	122.2
C6-C7-C8	116.8
C7-C8-N9	122.1
C8-N9-C4	115.6

CS(=O)(=O)c1ccc(CF)o1

bond	length (Å)
C1-S2	1.762
S2=O3	1.428
S2=O4	1.430
S2-C5	1.748
C5:C6	1.358
C6:C7	1.427
C7:C8	1.360
C8-C9	1.477
C9-F10	1.389
C8:O11	1.362
O11:C5	1.355

angle	value (degrees)
C1-S2-O3	107.9
C1-S2-O4	109.0
C1-S2-C5	103.0
O3-S2-O4	121.2
O3-S2-C5	108.6
O4-S2-C5	105.5
S2-C5-C6	130.4
S2-C5-O11	118.1
C6-C5-O11	111.6
C5-C6-C7	105.3
C6-C7-C8	106.6
C7-C8-C9	132.8
C7-C8-O11	110.4
C9-C8-O11	116.7